**Computed reaction energies (isolated molecules, 298.15 K, machine-learned potential, ±0.6 kcal/mol)**

reaction: heat of reaction (kcal/mol); Gibbs energy of reaction (kcal/mol); log10 K
- CC(C)COCF + chlorine (ClCl) → CC(C)C(Cl)OCF + hydrogen chloride (Cl): -33.3; -32.5; 23.8
- CC(C)COCF + methane (C) → propane (CCC) + CCOCF: 4.3; 2.5; -1.8
- CC(C)COCF + methane (C) → ethane (CC) + CCCOCF: 4.4; 3.5; -2.5
- CC(C)COCF + chlorine (ClCl) → CC(CCl)COCF + hydrogen chloride (Cl): -29.0; -28.3; 20.8
- NCc1ccc(O)nn1 + nitric acid (O[N+](=O)[O-]) → NCc1nnc(O)cc1[N+](=O)[O-] + water (O): -23.8; -22.2; 16.2
- NCc1ccc(O)nn1 + chlorine (ClCl) → NC(Cl)c1ccc(O)nn1 + hydrogen chloride (Cl): -33.9; -33.1; 24.2
- NCc1ccc(O)nn1 + chlorine (ClCl) → NCc1cc(Cl)c(O)nn1 + hydrogen chloride (Cl): -26.9; -26.4; 19.3
- NCc1ccc(O)nn1 + methane (C) → methylamine (CN) + Cc1ccc(O)nn1: 4.4; 2.2; -1.6
- NCc1ccc(O)nn1 + chlorine (ClCl) → NCc1nnc(O)cc1Cl + hydrogen chloride (Cl): -28.0; -27.2; 20.0
- NCc1ccc(O)nn1 + nitric acid (O[N+](=O)[O-]) → NCc1cc([N+](=O)[O-])c(O)nn1 + water (O): -23.6; -22.0; 16.1
- CC(C)CCC(C)S + chlorine (ClCl) → CC(S)CC(Cl)C(C)C + hydrogen chloride (Cl): -32.6; -31.9; 23.4
- CC(C)CCC(C)S + methane (C) → propane (CCC) + CCCC(C)S: 3.9; 1.6; -1.2
- CC(C)CCC(C)S + chlorine (ClCl) → CC(C)CCC(C)(S)Cl + hydrogen chloride (Cl): -30.4; -29.6; 21.7
- CC(C)CCC(C)S + methane (C) → CC(C)S + CCC(C)C: 2.7; 0.2; -0.2
- C=CC=NC[N+](=O)[O-] + 3 hydrogen ([H][H]) → C=CC=NCN + 2 water (O): -108.2; -104.8; 76.8
- C=CC=NC[N+](=O)[O-] + hydrogen bromide (Br) → O=[N+]([O-])CN=CCCBr: -14.0; -3.7; 2.7
- C=CC=NC[N+](=O)[O-] + hydrogen chloride (Cl) → O=[N+]([O-])CN=CCCCl: -11.4; -1.0; 0.7
- C=CC=NC[N+](=O)[O-] + methane (C) → ethylene (C=C) + CC=NC[N+](=O)[O-]: 6.9; 5.5; -4.1
- C=CC=NC[N+](=O)[O-] + hydrogen chloride (Cl) → CC(Cl)C=NC[N+](=O)[O-]: -13.0; -2.6; 1.9
- C=CC=NC[N+](=O)[O-] + hydrogen ([H][H]) → CCC=NC[N+](=O)[O-]: -28.3; -20.0; 14.7
- C=CC=NC[N+](=O)[O-] + water (O) → O=[N+]([O-])CN=CCCO: -8.5; 2.9; -2.1
- C=CC=NC[N+](=O)[O-] + 1,3-butadiene (C=CC=C) → O=[N+]([O-])CN=CC1CC=CCC1: -37.2; -22.7; 16.6
- OCc1ccncc1 + chlorine (ClCl) → OC(Cl)c1ccncc1 + hydrogen chloride (Cl): -32.3; -31.4; 23.0
- OCc1ccncc1 + chlorine (ClCl) → OCc1ccnc(Cl)c1 + hydrogen chloride (Cl): -30.8; -30.3; 22.2
- OCc1ccncc1 + chlorine (ClCl) → OCc1ccncc1Cl + hydrogen chloride (Cl): -29.4; -28.6; 21.0
- OCc1ccncc1 + nitric acid (O[N+](=O)[O-]) → O=[N+]([O-])c1cnccc1CO + water (O): -27.7; -25.5; 18.7
- OCc1ccncc1 + methane (C) → methanol (CO) + Cc1ccncc1: 4.0; 1.7; -1.2
- OCc1ccncc1 + nitric acid (O[N+](=O)[O-]) → O=[N+]([O-])c1cc(CO)ccn1 + water (O): -29.0; -27.7; 20.3
- OCc1ccncc1 → O=Cc1ccncc1 + hydrogen ([H][H]): 15.9; 7.6; -5.6
- CNc1ncnc(S)n1 + chlorine (ClCl) → Sc1ncnc(NCCl)n1 + hydrogen chloride (Cl): -29.5; -28.2; 20.7
- CNc1ncnc(S)n1 + nitric acid (O[N+](=O)[O-]) → CNc1nc(S)nc([N+](=O)[O-])n1 + water (O): -24.4; -23.0; 16.9
- CNc1ncnc(S)n1 + chlorine (ClCl) → CNc1nc(S)nc(Cl)n1 + hydrogen chloride (Cl): -30.7; -30.1; 22.1
- C#CC1CCNCN1 + hydrogen ([H][H]) → C=CC1CCNCN1: -41.7; -32.6; 23.9
- C#CC1CCNCN1 + methane (C) → acetylene (C#C) + CC1CCNCN1: 3.9; 4.1; -3.0
- C#CC1CCNCN1 + chlorine (ClCl) → C#CC1(Cl)CCNCN1 + hydrogen chloride (Cl): -33.7; -33.0; 24.2
- C#CC1CCNCN1 + chlorine (ClCl) → C#CC1CC(Cl)NCN1 + hydrogen chloride (Cl): -32.3; -31.7; 23.2
- CC(=NO)[Si](C)(C)C + chlorine (ClCl) → C[Si](C)(C)C(CCl)=NO + hydrogen chloride (Cl): -25.2; -24.3; 17.8
- CC(=NO)[Si](C)(C)C + methane (C) → ethane (CC) + C[Si](C)(C)C=NO: 7.0; 6.0; -4.4
- CC(=NO)[Si](C)(C)C + chlorine (ClCl) → CC(=NO)[Si](C)(C)CCl + hydrogen chloride (Cl): -25.7; -25.4; 18.6
- CC(=NO)[Si](C)(C)C + hydrogen ([H][H]) → CC(NO)[Si](C)(C)C: -10.0; -1.1; 0.8